## Geometry and vibrations, calculated (isolated molecules, Å, at the energy minimum)

### CS(=O)(=O)[C@@H]1C[C@@H]2NCC[C@@H]2S1, C7H13NO2S2

25
C7H13NO2S2
H -0.0370 2.2022 0.2980
O -1.9510 -1.5811 -2.2487
H -0.7345 0.2712 -4.0165
H 2.1203 1.9747 1.3682
H 0.4239 -1.0360 -3.6485
H 1.3838 1.4664 2.8914
C -0.5610 -1.5523 0.6338
H 1.9972 -0.6660 1.9300
C -0.0465 -0.1300 -3.2759
C -0.0708 1.9101 1.3503
H -1.6435 -1.6334 0.5224
N -0.9649 0.7598 1.5520
H -0.4043 2.7663 1.9349
S 1.5796 -0.2589 -0.3990
C -0.1751 -0.4732 1.6377
O -1.5749 0.6970 -1.3494
H 0.4023 -2.1957 -1.2136
C 1.2965 1.4137 1.8048
S -1.0462 -0.5298 -1.8780
C 1.2769 -0.0526 1.3932
H -1.6182 0.7087 0.7837
H 0.6875 0.6169 -2.9880
H -0.2005 -2.5177 0.9882
H -0.2569 -0.8914 2.6458
C 0.1172 -1.2689 -0.7169

Vibrational wavenumbers, cm⁻¹: 51, 61, 139, 175, 179, 193, 210, 272, 286, 322, 344, 355, 460, 503, 517, 609, 628, 653, 674, 751, 771, 782, 845, 875, 905, 921, 947, 970, 976, 990, 1023, 1059, 1074, 1115, 1144, 1171, 1184, 1201, 1218, 1243, 1255, 1282, 1298, 1324, 1336, 1348, 1350, 1367, 1370, 1387, 1458, 1466, 1484, 1490, 1502, 1532, 3010, 3034, 3052, 3058, 3061, 3084, 3087, 3098, 3107, 3117, 3167, 3178, 3561
Zero-point energy: 5.620 eV
Entropy at 298.15 K (vibrations below 60 cm^-1 counted as 60): 445.2 J/(mol K)
Rotational constants (GHz): 1.351, 0.595, 0.561

### CS(=O)(=O)[C@@H]1C[C@@H]2NCCC[C@@H]2O1, C8H15NO3S

28
C8H15NO3S
H 2.1878 1.5254 2.8180
C 1.5948 0.1689 -0.1941
O -0.3641 0.1772 -1.4788
C 0.4041 1.0378 -0.6195
C -2.7479 -1.5958 -1.9234
H 3.0043 1.3131 0.6964
C 0.9379 -1.2041 -0.0373
H 0.9921 0.2775 2.5284
N 2.3416 0.6019 0.9741
C 1.5156 1.1168 2.0649
H -0.0946 2.4980 2.4635
C -0.4178 1.5340 0.5589
H -2.3657 -1.9887 -2.8614
H 0.4532 -1.2847 0.9355
H -0.9586 0.6917 0.9939
C -0.0998 -1.1734 -1.1529
H -3.6840 -2.0819 -1.6599
S -1.6181 -1.9943 -0.6295
H 2.2951 0.1191 -1.0296
H 1.0168 3.0246 1.2058
H -2.8633 -0.5173 -1.9605
O -1.3482 -3.4039 -0.6561
H 1.6412 -2.0233 -0.1458
H 0.7259 1.8777 -1.2368
H -1.1656 2.2433 0.2032
H 0.2173 -1.7116 -2.0484
C 0.4943 2.1531 1.6126
O -2.0943 -1.3809 0.5787

Vibrational wavenumbers, cm⁻¹: 51, 71, 110, 168, 183, 191, 228, 256, 313, 318, 352, 375, 399, 437, 486, 509, 531, 587, 625, 692, 750, 755, 798, 812, 871, 910, 917, 935, 946, 971, 987, 1022, 1032, 1051, 1056, 1104, 1135, 1160, 1180, 1185, 1207, 1215, 1239, 1266, 1308, 1314, 1328, 1339, 1346, 1348, 1360, 1372, 1379, 1389, 1407, 1424, 1457, 1465, 1488, 1497, 1500, 1507, 1519, 3018, 3039, 3051, 3053, 3058, 3066, 3067, 3081, 3082, 3100, 3105, 3154, 3171, 3186, 3534
Zero-point energy: 6.503 eV
Entropy at 298.15 K (vibrations below 60 cm^-1 counted as 60): 452.6 J/(mol K)
Rotational constants (GHz): 1.507, 0.473, 0.456

### CS(=O)(=O)[C@@H]1C[C@H]2NCCC[C@@H]2O1, C8H15NO3S

28
C8H15NO3S
H 2.5558 -0.1454 2.3488
N -1.6261 -0.0345 -1.7530
S 1.1992 -1.9425 1.6868
C -0.4272 0.9292 0.0935
H -1.0055 -2.3324 0.1900
O 1.8443 -2.0300 0.4077
H 0.2821 -0.6880 -1.0789
H -1.8773 -0.8787 -2.2511
C -0.2045 -0.8180 1.5582
C 0.3000 1.9437 -0.7451
H -0.0880 2.8547 -2.6734
H -1.3934 1.3410 0.4097
C -0.5945 2.1965 -1.9678
H -1.6751 1.1213 -3.4910
O 0.7131 -3.1341 2.3236
H 1.2651 1.5332 -1.0500
C 2.2793 -1.0957 2.7938
H -0.6835 -0.8352 2.5386
H -1.5068 2.7023 -1.6454
C -1.1291 -1.2748 0.4155
H 0.4800 2.8690 -0.1985
O 0.2826 0.4762 1.2510
H -2.1694 -1.0852 0.6781
C -0.9800 0.9028 -2.6818
C -0.6855 -0.3369 -0.6932
H -0.0747 0.4629 -3.1249
H 1.7736 -0.9596 3.7458
H 3.1456 -1.7419 2.9128

Vibrational wavenumbers, cm⁻¹: 50, 60, 109, 180, 194, 207, 238, 259, 280, 337, 343, 377, 395, 448, 484, 515, 523, 542, 612, 704, 724, 786, 813, 840, 871, 913, 920, 964, 971, 979, 984, 1011, 1049, 1090, 1095, 1104, 1135, 1163, 1169, 1182, 1198, 1217, 1250, 1278, 1294, 1308, 1313, 1322, 1347, 1348, 1367, 1374, 1376, 1392, 1428, 1445, 1457, 1466, 1480, 1489, 1501, 1504, 1512, 2958, 2977, 3001, 3045, 3046, 3064, 3066, 3074, 3093, 3096, 3104, 3129, 3170, 3186, 3524
Zero-point energy: 6.498 eV
Entropy at 298.15 K (vibrations below 60 cm^-1 counted as 60): 453.0 J/(mol K)
Rotational constants (GHz): 1.665, 0.441, 0.405

### CS(=O)(=O)[C@@H]1C[C@H]2NCCC[C@H]2O1, C8H15NO3S

28
C8H15NO3S
C 0.8236 1.0941 -0.5793
H -1.7204 1.4748 -1.9590
C -1.0241 -1.6270 3.1376
O -0.4740 -0.6092 0.3200
O -0.7470 0.9440 2.8954
H -1.1120 1.3586 0.3432
H 2.5223 0.4590 0.6307
H 1.2404 -0.1492 -3.6664
H -2.3831 -0.0283 -1.3404
H 0.8837 2.1672 -0.7680
H -0.5574 -1.3118 -2.3991
H -0.4460 -2.5446 3.0764
S 0.0488 -0.2516 2.8741
H -1.8127 -1.5994 2.3924
O 1.1867 -0.3716 3.7409
C -0.6249 0.6628 -0.3451
H 0.5558 1.4074 -3.2264
C 0.6767 0.3722 -2.8936
C -1.4527 0.4782 -1.5978
C 1.4711 0.7075 0.7473
C 0.6302 -0.5055 1.1860
H 1.3811 1.5166 1.4699
C -0.6910 -0.2666 -2.6869
H -1.2615 -0.2551 -3.6169
N 1.4825 0.3921 -1.6753
H 1.6576 -0.5658 -1.3922
H 1.1747 -1.4503 1.1939
H -1.4284 -1.4986 4.1387

Vibrational wavenumbers, cm⁻¹: 56, 60, 100, 156, 182, 185, 230, 245, 268, 333, 342, 369, 404, 440, 494, 520, 530, 623, 688, 737, 755, 773, 790, 835, 869, 882, 916, 943, 953, 970, 970, 985, 1004, 1060, 1082, 1097, 1103, 1142, 1163, 1181, 1185, 1228, 1266, 1275, 1287, 1316, 1323, 1340, 1347, 1362, 1365, 1374, 1376, 1393, 1395, 1417, 1458, 1466, 1479, 1488, 1493, 1499, 1513, 3025, 3032, 3038, 3046, 3066, 3066, 3078, 3084, 3086, 3090, 3095, 3144, 3170, 3185, 3495
Zero-point energy: 6.495 eV
Entropy at 298.15 K (vibrations below 60 cm^-1 counted as 60): 456.2 J/(mol K)
Rotational constants (GHz): 1.722, 0.446, 0.408

### CS(=O)(=O)[C@@H]1C[C@@H]2SC[C@@H]3OC[C@@]32CO1, C9H14O4S2

29
C9H14O4S2
H 1.3814 2.5399 -3.4780
C 0.3066 1.2032 -0.5761
H -1.0986 -1.2572 3.5098
H -1.7100 -1.2901 0.2347
H -1.7374 1.2143 0.1312
C -1.3993 -2.1981 3.0614
H -0.0944 3.2999 -1.3704
O -0.8177 -3.7133 1.0181
H 0.0561 -2.1848 -1.1862
O -0.5219 0.0143 1.3134
H -0.9592 0.0061 -1.7983
H -1.2493 -3.0256 3.7509
O 1.8468 2.6482 -0.9004
H 1.3093 -1.3417 -0.2604
H -0.3295 2.0570 -3.4169
O 1.0129 -2.4529 2.1304
S 1.1374 0.2113 -2.8959
C 0.5527 2.4271 -1.4797
H 2.4809 0.7066 -0.3904
H 1.8353 1.6740 0.9701
C -0.7163 1.1965 0.5311
S -0.3462 -2.5368 1.6894
H -2.4304 -2.1714 2.7205
C 1.7452 1.4525 -0.0930
C 0.0797 -0.0220 -1.4472
H -0.5884 2.0285 1.2199
C 0.6415 1.9634 -2.9280
C -0.6704 -1.1695 0.5653
C 0.2833 -1.2794 -0.6253

Vibrational wavenumbers, cm⁻¹: 46, 53, 112, 136, 164, 185, 189, 214, 219, 258, 276, 323, 352, 366, 385, 433, 479, 513, 517, 554, 567, 585, 668, 732, 761, 796, 850, 865, 880, 891, 946, 968, 972, 980, 997, 1003, 1030, 1042, 1054, 1095, 1119, 1128, 1144, 1164, 1183, 1198, 1209, 1231, 1246, 1270, 1278, 1300, 1323, 1332, 1348, 1355, 1361, 1371, 1382, 1390, 1400, 1457, 1459, 1464, 1495, 1503, 1519, 2989, 3000, 3003, 3045, 3055, 3061, 3066, 3066, 3114, 3117, 3125, 3135, 3169, 3190
Zero-point energy: 6.337 eV
Entropy at 298.15 K (vibrations below 60 cm^-1 counted as 60): 487.4 J/(mol K)
Rotational constants (GHz): 1.141, 0.299, 0.270

### CS(=O)(=O)[C@H]1CC[C@@H](/C(=N/O)SCO)CC1, C9H17NO4S2

33
C9H17NO4S2
H -1.8140 4.7785 -1.3764
H -0.8571 -1.4833 -0.4608
H 2.7785 -1.8498 0.7732
C -1.1333 1.1322 -1.4215
H -0.3494 0.4333 1.1092
C 0.4659 0.7395 0.4540
H -4.0621 0.6318 -1.7579
H 1.3130 -2.7580 4.1213
O 0.9048 -3.7557 1.5385
C 1.8231 -2.1670 3.3640
O -3.1636 3.9093 -2.5751
C 1.7638 0.0571 0.8763
H 2.5864 0.4606 0.2790
H 1.8440 -1.1224 3.6588
H -2.6580 3.4032 -0.6267
O -0.4223 -1.7450 2.1355
C -0.0522 -1.1438 -1.1116
C 0.0953 0.3690 -0.9854
S -0.7645 2.7752 -1.9417
O -3.3457 1.2666 -1.8298
C 1.2585 -1.8323 -0.7441
H -3.5289 3.0269 -2.7000
C 1.7659 -1.4568 0.6519
H -0.3291 -1.4095 -2.1318
C -2.2334 3.7910 -1.5513
N -2.2455 0.5055 -1.3870
H 0.9132 0.6949 -1.6413
H 1.1610 -2.9145 -0.8158
S 0.8509 -2.3671 1.8986
H 2.0355 -1.5296 -1.4515
H 2.8220 -2.5576 3.1931
H 1.9929 0.2980 1.9153
H 0.5847 1.8199 0.5411

Vibrational wavenumbers, cm⁻¹: 20, 33, 39, 50, 115, 133, 165, 181, 190, 209, 226, 247, 255, 272, 309, 328, 342, 360, 383, 399, 408, 448, 455, 480, 512, 542, 594, 611, 635, 681, 703, 770, 788, 798, 836, 898, 925, 928, 950, 958, 967, 976, 1012, 1059, 1098, 1100, 1103, 1115, 1137, 1170, 1177, 1218, 1219, 1243, 1303, 1314, 1322, 1328, 1336, 1350, 1360, 1362, 1373, 1382, 1387, 1396, 1416, 1437, 1461, 1464, 1483, 1486, 1493, 1496, 1509, 1668, 2990, 3028, 3030, 3053, 3057, 3063, 3064, 3068, 3082, 3106, 3112, 3118, 3138, 3167, 3180, 3780, 3840
Zero-point energy: 7.363 eV
Entropy at 298.15 K (vibrations below 60 cm^-1 counted as 60): 552.5 J/(mol K)
Rotational constants (GHz): 1.093, 0.188, 0.182